# Conformers of C=CCCOB(O)O (calculated, isolated molecules, atoms numbered as in the SMILES, hydrogens last, machine-learned potential, ±0.1 kcal/mol)

conformer	shape	energy above the lowest (kcal/mol)
1	C1-C2-C3-C4 115°; C2-C3-C4-O5 176°; C3-C4-O5-B6 173°; C4-O5-B6-O7 180°; O5-B6-O7-H16 0°	0.00
2	C1-C2-C3-C4 -121°; C2-C3-C4-O5 66°; C3-C4-O5-B6 -167°; C4-O5-B6-O7 -180°; O5-B6-O7-H16 -1°	0.16
3	C1-C2-C3-C4 115°; C2-C3-C4-O5 177°; C3-C4-O5-B6 179°; C4-O5-B6-O7 0°; O5-B6-O7-H16 -1°	3.29
4	C1-C2-C3-C4 114°; C2-C3-C4-O5 176°; C3-C4-O5-B6 177°; C4-O5-B6-O7 179°; O5-B6-O7-H16 180°	3.33

17
C=CCCOB(O)O conformer 1, 0.00 kcal/mol
C -2.0470 2.0045 -1.5972
C -0.7896 1.7953 -1.2108
C -0.3999 1.1646 0.0888
C 0.3002 -0.1616 -0.1334
O 0.7238 -0.6652 1.1304
B 1.2494 -1.9161 1.2130
O 1.6589 -2.4041 2.4227
O 1.3711 -2.6914 0.0964
H -2.8796 1.7336 -0.9612
H -2.2757 2.4534 -2.5527
H 0.0198 2.0796 -1.8754
H -1.2816 1.0062 0.7102
H 0.2785 1.8197 0.6395
H -0.3735 -0.8728 -0.6120
H 1.1673 -0.0340 -0.7846
H 1.5217 -1.7679 3.1250
H 1.7563 -3.5438 0.3012

17
C=CCCOB(O)O conformer 2, 0.16 kcal/mol
C -0.4809 2.6279 0.7974
C 0.2542 1.9374 -0.0713
C -0.3049 1.0507 -1.1384
C 0.1726 -0.3828 -1.0174
O -0.3502 -0.9409 0.1833
B 0.1415 -2.1179 0.6518
O -0.3638 -2.6554 1.8030
O 1.1364 -2.7700 -0.0193
H -0.0245 3.2562 1.5482
H -1.5617 2.5804 0.7757
H 1.3367 2.0017 -0.0186
H -1.3950 1.0711 -1.1088
H 0.0055 1.4160 -2.1214
H -0.1732 -0.9713 -1.8681
H 1.2630 -0.4261 -1.0011
H -1.0457 -2.0978 2.1789
H 1.3898 -3.5792 0.4259

17
C=CCCOB(O)O conformer 3, 3.29 kcal/mol
C -3.0063 -0.8106 0.7427
C -1.7132 -0.9609 1.0238
C -0.6263 -0.9835 -0.0042
C 0.3004 0.2081 0.1457
O 1.3423 0.1017 -0.8089
B 2.3161 1.0641 -0.8957
O 2.3800 2.1765 -0.1083
O 3.2969 0.9171 -1.8268
H -3.3474 -0.7088 -0.2794
H -3.7548 -0.7934 1.5209
H -1.4068 -1.0626 2.0599
H -1.0530 -0.9768 -1.0072
H -0.0264 -1.8903 0.0941
H -0.2653 1.1316 -0.0104
H 0.7182 0.2275 1.1578
H 1.6686 2.2485 0.5260
H 3.1768 0.1117 -2.3300

17
C=CCCOB(O)O conformer 4, 3.33 kcal/mol
C 2.2275 -0.3309 2.3422
C 1.4354 0.5110 1.6806
C 1.1640 0.4361 0.2112
C -0.2907 0.1027 -0.0624
O -0.5146 0.1434 -1.4591
B -1.7337 -0.1788 -1.9759
O -1.8621 -0.0979 -3.3280
O -2.8178 -0.5718 -1.2304
H 2.3843 -0.2381 3.4069
H 2.7466 -1.1300 1.8294
H 0.9334 1.3022 2.2281
H 1.3838 1.3918 -0.2677
H 1.7957 -0.3197 -0.2551
H -0.5141 -0.8929 0.3345
H -0.9374 0.8269 0.4449
H -2.7433 -0.3421 -3.6107
H -2.6571 -0.6120 -0.2885